# Bond strengths of Cc1ccc(CPCF)cc1, calculated (gas phase, 298.15 K, from a machine-learned potential, ±0.5 kcal/mol)

bond: radicals formed, bond dissociation enthalpy (kcal/mol)
- C-C: [CH3] (methyl radical) + FCPCc1cc[c]cc1, 103.4
- C-C: Cc1cc[c]cc1 + [CH2]PCF, 100.9
- C-P: [CH2]c1ccc(C)cc1 + FC[PH], 62.7
- C-P: Cc1ccc(C[PH])cc1 + [CH2]F, 72.6
- C-F: [CH2]PCc1ccc(C)cc1 + [F] (fluorine atom), 106.1
- C-H: [CH2]c1ccc(CPCF)cc1 + [H] (hydrogen atom), 90.3
- C-H: Cc1[c]cc(CPCF)cc1 + [H] (hydrogen atom), 112.5
- C-H: Cc1c[c]c(CPCF)cc1 + [H] (hydrogen atom), 112.6
- C-H: Cc1ccc([CH]PCF)cc1 + [H] (hydrogen atom), 88.3
- P-H: Cc1ccc(C[P]CF)cc1 + [H] (hydrogen atom), 82.1
- C-H: Cc1ccc(CP[CH]F)cc1 + [H] (hydrogen atom), 97.0